## Calculated electron affinities of radicals (isolated molecules, 298.15 K, ±0.03 eV)

| radical | anion | electron affinity (eV) |
| --- | --- | --- |
| [CH2]C(=O)C(=O)CCC(=O)c1ccc(OC)cc1 | [CH2-]C(=O)C(=O)CCC(=O)c1ccc(OC)cc1 | 2.422 |
| COc1ccc(C(=O)[CH]CC(=O)C(C)=O)cc1 | COc1ccc(C(=O)[CH-]CC(=O)C(C)=O)cc1 | 2.543 |
| COc1ccc(C(=O)C[CH]C(=O)C(C)=O)cc1 | COc1ccc(C(=O)C[CH-]C(=O)C(C)=O)cc1 | 2.731 |